## Electron affinities of radicals, computed (gas phase, 298.15 K, from a machine-learned potential, ±0.5 kcal/mol)

radical	anion	electron affinity (kcal/mol)
[CH2]C(=O)c1ccc(S)o1	[CH2-]C(=O)c1ccc(S)o1	50.9
CC(=O)c1ccc([S])o1	CC(=O)c1ccc([S-])o1	63.1